## Calculated effects of one substituent (isolated molecules, 298.15 K, ±2 kJ/mol)

### Bond dissociation enthalpy

substituent: molecule; product; bond dissociation enthalpy (kJ/mol)
bromo: CC(=O)OCC(C)CBr; C[C](CBr)COC(C)=O + [H]; 394
formyl: CC(=O)OCC(C)CC=O; C[C](CC=O)COC(C)=O + [H]; 400
aminomethyl: CC(=O)OCC(C)CCN; C[C](CCN)COC(C)=O + [H]; 401
acetamido: CC(=O)NCC(C)COC(C)=O; C[C](CNC(C)=O)COC(C)=O + [H]; 402
tert-butyl: CC(=O)OCC(C)CC(C)(C)C; C[C](COC(C)=O)CC(C)(C)C + [H]; 402
chloro: CC(=O)OCC(C)CCl; C[C](CCl)COC(C)=O + [H]; 402
hydroxymethyl: CC(=O)OCC(C)CCO; C[C](CCO)COC(C)=O + [H]; 403
trifluoromethyl: CC(=O)OCC(C)CC(F)(F)F; C[C](COC(C)=O)CC(F)(F)F + [H]; 403
methylthio: CSCC(C)COC(C)=O; CSC[C](C)COC(C)=O + [H]; 403
mercapto: CC(=O)OCC(C)CS; C[C](CS)COC(C)=O + [H]; 404
methylsulfonyl: CC(=O)OCC(C)CS(C)(=O)=O; C[C](COC(C)=O)CS(C)(=O)=O + [H]; 404
benzyl: CC(=O)OCC(C)CCc1ccccc1; C[C](CCc1ccccc1)COC(C)=O + [H]; 405
phenyl: CC(=O)OCC(C)Cc1ccccc1; C[C](COC(C)=O)Cc1ccccc1 + [H]; 405
methyl: CCC(C)COC(C)=O; CC[C](C)COC(C)=O + [H]; 406
amino: CC(=O)OCC(C)CN; C[C](CN)COC(C)=O + [H]; 407
hydroxy: CC(=O)OCC(C)CO; C[C](CO)COC(C)=O + [H]; 407
ethyl: CCCC(C)COC(C)=O; CCC[C](C)COC(C)=O + [H]; 408
H: CC(=O)OCC(C)C; C[C](C)COC(C)=O + [H]; 408
cyclopropyl: CC(=O)OCC(C)CC1CC1; C[C](COC(C)=O)CC1CC1 + [H]; 408
isopropyl: CC(=O)OCC(C)CC(C)C; C[C](COC(C)=O)CC(C)C + [H]; 409
dimethylamino: CC(=O)OCC(C)CN(C)C; C[C](COC(C)=O)CN(C)C + [H]; 409
vinyl: C=CCC(C)COC(C)=O; C=CC[C](C)COC(C)=O + [H]; 409
cyano: CC(=O)OCC(C)CC#N; C[C](CC#N)COC(C)=O + [H]; 409
acetyl: CC(=O)CC(C)COC(C)=O; C[C](COC(C)=O)CC(C)=O + [H]; 409
methoxycarbonyl: COC(=O)CC(C)COC(C)=O; COC(=O)C[C](C)COC(C)=O + [H]; 411
fluoro: CC(=O)OCC(C)CF; C[C](CF)COC(C)=O + [H]; 411
carboxy: CC(=O)OCC(C)CC(=O)O; C[C](COC(C)=O)CC(=O)O + [H]; 411
acetoxy: CC(=O)OCC(C)COC(C)=O; C[C](COC(C)=O)COC(C)=O + [H]; 411
nitro: CC(=O)OCC(C)C[N+](=O)[O-]; C[C](COC(C)=O)C[N+](=O)[O-] + [H]; 412
ethynyl: C#CCC(C)COC(C)=O; C#CC[C](C)COC(C)=O + [H]; 414
methoxy: COCC(C)COC(C)=O; COC[C](C)COC(C)=O + [H]; 414
carbamoyl: CC(=O)OCC(C)CC(N)=O; C[C](COC(C)=O)CC(N)=O + [H]; 415

substituent: molecule; product; bond dissociation enthalpy (kJ/mol)
methoxycarbonyl: COC(=O)c1ccc2cccc(OC(C)=O)c2c1; COC(=O)c1ccc2c[c]cc(OC(C)=O)c2c1 + [H]; 473
cyclopropyl: CC(=O)Oc1cccc2ccc(C3CC3)cc12; CC(=O)Oc1c[c]cc2ccc(C3CC3)cc12 + [H]; 473
aminomethyl: CC(=O)Oc1cccc2ccc(CN)cc12; CC(=O)Oc1c[c]cc2ccc(CN)cc12 + [H]; 473
tert-butyl: CC(=O)Oc1cccc2ccc(C(C)(C)C)cc12; CC(=O)Oc1c[c]cc2ccc(C(C)(C)C)cc12 + [H]; 473
H: CC(=O)Oc1cccc2ccccc12; CC(=O)Oc1c[c]cc2ccccc12 + [H]; 473
isopropyl: CC(=O)Oc1cccc2ccc(C(C)C)cc12; CC(=O)Oc1c[c]cc2ccc(C(C)C)cc12 + [H]; 473
carboxy: CC(=O)Oc1cccc2ccc(C(=O)O)cc12; CC(=O)Oc1c[c]cc2ccc(C(=O)O)cc12 + [H]; 473
ethyl: CCc1ccc2cccc(OC(C)=O)c2c1; CCc1ccc2c[c]cc(OC(C)=O)c2c1 + [H]; 473
vinyl: C=Cc1ccc2cccc(OC(C)=O)c2c1; C=Cc1ccc2c[c]cc(OC(C)=O)c2c1 + [H]; 473
methyl: CC(=O)Oc1cccc2ccc(C)cc12; CC(=O)Oc1c[c]cc2ccc(C)cc12 + [H]; 473
acetyl: CC(=O)Oc1cccc2ccc(C(C)=O)cc12; CC(=O)Oc1c[c]cc2ccc(C(C)=O)cc12 + [H]; 473
hydroxymethyl: CC(=O)Oc1cccc2ccc(CO)cc12; CC(=O)Oc1c[c]cc2ccc(CO)cc12 + [H]; 473
ethynyl: C#Cc1ccc2cccc(OC(C)=O)c2c1; C#Cc1ccc2c[c]cc(OC(C)=O)c2c1 + [H]; 473
acetamido: CC(=O)Nc1ccc2cccc(OC(C)=O)c2c1; CC(=O)Nc1ccc2c[c]cc(OC(C)=O)c2c1 + [H]; 474
carbamoyl: CC(=O)Oc1cccc2ccc(C(N)=O)cc12; CC(=O)Oc1c[c]cc2ccc(C(N)=O)cc12 + [H]; 474
trifluoromethyl: CC(=O)Oc1cccc2ccc(C(F)(F)F)cc12; CC(=O)Oc1c[c]cc2ccc(C(F)(F)F)cc12 + [H]; 474
formyl: CC(=O)Oc1cccc2ccc(C=O)cc12; CC(=O)Oc1c[c]cc2ccc(C=O)cc12 + [H]; 474
methylsulfonyl: CC(=O)Oc1cccc2ccc(S(C)(=O)=O)cc12; CC(=O)Oc1c[c]cc2ccc(S(C)(=O)=O)cc12 + [H]; 474
dimethylamino: CC(=O)Oc1cccc2ccc(N(C)C)cc12; CC(=O)Oc1c[c]cc2ccc(N(C)C)cc12 + [H]; 474
chloro: CC(=O)Oc1cccc2ccc(Cl)cc12; CC(=O)Oc1c[c]cc2ccc(Cl)cc12 + [H]; 474
cyano: CC(=O)Oc1cccc2ccc(C#N)cc12; CC(=O)Oc1c[c]cc2ccc(C#N)cc12 + [H]; 474
bromo: CC(=O)Oc1cccc2ccc(Br)cc12; CC(=O)Oc1c[c]cc2ccc(Br)cc12 + [H]; 474
methylthio: CSc1ccc2cccc(OC(C)=O)c2c1; CSc1ccc2c[c]cc(OC(C)=O)c2c1 + [H]; 474
nitro: CC(=O)Oc1cccc2ccc([N+](=O)[O-])cc12; CC(=O)Oc1c[c]cc2ccc([N+](=O)[O-])cc12 + [H]; 474
mercapto: CC(=O)Oc1cccc2ccc(S)cc12; CC(=O)Oc1c[c]cc2ccc(S)cc12 + [H]; 474
acetoxy: CC(=O)Oc1ccc2cccc(OC(C)=O)c2c1; CC(=O)Oc1ccc2c[c]cc(OC(C)=O)c2c1 + [H]; 474
methoxy: COc1ccc2cccc(OC(C)=O)c2c1; COc1ccc2c[c]cc(OC(C)=O)c2c1 + [H]; 474
fluoro: CC(=O)Oc1cccc2ccc(F)cc12; CC(=O)Oc1c[c]cc2ccc(F)cc12 + [H]; 474
amino: CC(=O)Oc1cccc2ccc(N)cc12; CC(=O)Oc1c[c]cc2ccc(N)cc12 + [H]; 474
hydroxy: CC(=O)Oc1cccc2ccc(O)cc12; CC(=O)Oc1c[c]cc2ccc(O)cc12 + [H]; 474

### Deprotonation enthalpy

substituent: molecule; product; deprotonation enthalpy (kJ/mol)
carboxy: N#CCCC(C(=O)O)C(=O)O; N#CCCC(C(=O)[O-])C(=O)O; 1306
methylsulfonyl: CS(=O)(=O)C(CCC#N)C(=O)O; CS(=O)(=O)C(CCC#N)C(=O)[O-]; 1336
cyano: N#CCCC(C#N)C(=O)O; N#CCCC(C#N)C(=O)[O-]; 1343
2-hydroxyethyl: N#CCCC(CCO)C(=O)O; N#CCCC(CCO)C(=O)[O-]; 1354
chloro: N#CCCC(Cl)C(=O)O; N#CCCC(Cl)C(=O)[O-]; 1363
2-oxopropyl: CC(=O)CC(CCC#N)C(=O)O; CC(=O)CC(CCC#N)C(=O)[O-]; 1376
H: N#CCCCC(=O)O; N#CCCCC(=O)[O-]; 1406